Computed tautomeric equilibria (isolated molecules, 298.15 K, ±0.4 kcal/mol):

| tautomer A | tautomer B | ΔH (A to B) (kcal/mol) | ΔG (A to B) (kcal/mol) | B at equilibrium (%) |
| --- | --- | --- | --- | --- |
| NCCOC(=O)CCN | NCC=C(O)OCCN | 22.7 | 23.4 | <1 |
| NCCOC(=O)CCl | NCCOC(O)=CCl | 21.9 | 23.0 | <1 |
| NCCOC(=O)CF | NCCOC(O)=CF | 24.7 | 26.0 | <1 |
| NCCOC(=O)CO | NCCOC(O)=CO | 23.8 | 25.0 | <1 |
| NCCOC(=O)CO | NCCOC(O)C=O | 18.5 | 18.5 | <1 |
| NCOC(=O)CBr | NCOC(O)=CBr | 22.7 | 23.3 | <1 |
| NCOC(=O)CC(N)=O | N=C(O)CC(=O)OCN | 12.7 | 13.2 | <1 |
| NCOC(=O)CC(N)=O | NCOC(=O)C=C(N)O | 10.7 | 10.7 | <1 |
| NCOC(=O)CC(N)=O | N=C(O)C=C(O)OCN | 22.2 | 23.6 | <1 |